Enthalpies of homolysis (calculated, isolated molecules, 298.15 K, some bonds left out, ±0.4 kcal/mol):

CC(C)N:

bond: radicals formed; enthalpy of homolysis (kcal/mol)
C-H: [CH2]C(C)N + [H] (hydrogen atom); 102.3
N-H: CC(C)[NH] + [H] (hydrogen atom); 100.7
C-H: C[C](C)N + [H] (hydrogen atom); 91.1
C-N: C[CH]C (isopropyl radical) + [NH2] (amino radical); 85.9
C-C: [CH3] (methyl radical) + C[CH]N; 83.2

CC(N)B(O)O:

B-O: CC(N)[B]O + [OH] (hydroxyl radical); 150.7
O-H: CC(N)B([O])O + [H] (hydrogen atom); 109.1
C-H: [CH2]C(N)B(O)O + [H] (hydrogen atom); 100.0
N-H: CC([NH])B(O)O + [H] (hydrogen atom); 99.1
C-B: C[CH]N + O[B]O; 95.3
C-H: C[C](N)B(O)O + [H] (hydrogen atom); 81.4
C-N: C[CH]B(O)O + [NH2] (amino radical); 80.3
C-C: [CH3] (methyl radical) + N[CH]B(O)O; 72.4

CC(N)Br:

N-H: CC([NH])Br + [H] (hydrogen atom); 103.9
C-H: C[C](N)Br + [H] (hydrogen atom); 96.1
C-N: C[CH]Br + [NH2] (amino radical); 90.4
C-C: [CH3] (methyl radical) + N[CH]Br; 89.3
C-Br: C[CH]N + [Br] (bromine atom); 69.3

CC(N)C#N:

C-C: C[CH]N + [C]#N; 112.4
C-H: [CH2]C(N)C#N + [H] (hydrogen atom); 103.4
N-H: CC([NH])C#N + [H] (hydrogen atom); 103.2
C-H: C[C](N)C#N + [H] (hydrogen atom); 82.9
C-N: C[CH]C#N + [NH2] (amino radical); 77.7
C-C: [CH3] (methyl radical) + N#C[CH]N; 74.8

CC(N)C(C)(C)C:

C-H: [CH2]C(C)(C)C(C)N + [H] (hydrogen atom); 101.8
C-H: [CH2]C(N)C(C)(C)C + [H] (hydrogen atom); 101.2
N-H: CC([NH])C(C)(C)C + [H] (hydrogen atom); 99.8
C-H: C[C](N)C(C)(C)C + [H] (hydrogen atom); 91.4
C-C: C[C](C)C(C)N + [CH3] (methyl radical); 86.2
C-N: C[CH]C(C)(C)C + [NH2] (amino radical); 85.4
C-C: [CH3] (methyl radical) + CC(C)(C)[CH]N; 82.2
C-C: C[CH]N + C[C](C)C (tert-butyl radical); 78.2

CC(N)C(N)=O:

N-H: CC(N)C([NH])=O + [H] (hydrogen atom); 113.8
C-H: [CH2]C(N)C(N)=O + [H] (hydrogen atom); 102.3
N-H: CC([NH])C(N)=O + [H] (hydrogen atom); 100.4
C-N: CC(N)[C]=O + [NH2] (amino radical); 99.7
C-H: C[C](N)C(N)=O + [H] (hydrogen atom); 82.3
C-N: C[CH]C(N)=O + [NH2] (amino radical); 82.2
C-C: C[CH]N + N[C]=O; 82.0
C-C: [CH3] (methyl radical) + N[CH]C(N)=O; 73.6